# Bond strengths (computed, gas phase, 298.15 K, some bonds left out, machine-learned potential, ±2 kJ/mol)

## O=[N+]([O-])c1ccc(C2NC2B(O)O)cc1

| bond | radicals formed | bond dissociation enthalpy (kJ/mol) |
| --- | --- | --- |
| B-O | O=[N+]([O-])c1ccc(C2NC2[B]O)cc1 + [OH] (hydroxyl radical) | 625 |
| O-H | [O]B(O)C1NC1c1ccc([N+](=O)[O-])cc1 + [H] (hydrogen atom) | 483 |
| C-H | O=[N+]([O-])c1[c]cc(C2NC2B(O)O)cc1 + [H] (hydrogen atom) | 482 |
| C-H | O=[N+]([O-])c1c[c]c(C2NC2B(O)O)cc1 + [H] (hydrogen atom) | 472 |
| C-B | O=[N+]([O-])c1ccc(C2[CH]N2)cc1 + O[B]O | 466 |
| C-C | O=[N+]([O-])c1cc[c]cc1 + OB(O)C1[CH]N1 | 462 |
| C-H | O=[N+]([O-])c1ccc(C2N[C]2B(O)O)cc1 + [H] (hydrogen atom) | 415 |
| N-H | O=[N+]([O-])c1ccc(C2[N]C2B(O)O)cc1 + [H] (hydrogen atom) | 399 |
| C-H | O=[N+]([O-])c1ccc([C]2NC2B(O)O)cc1 + [H] (hydrogen atom) | 394 |
| C-N | O=[N+][O-] + OB(O)C1NC1c1cc[c]cc1 | 310 |

## O=[N+]([O-])c1ccc(C2NC2CCl)cc1

| bond | radicals formed | bond dissociation enthalpy (kJ/mol) |
| --- | --- | --- |
| C-H | O=[N+]([O-])c1[c]cc(C2NC2CCl)cc1 + [H] (hydrogen atom) | 482 |
| C-H | O=[N+]([O-])c1c[c]c(C2NC2CCl)cc1 + [H] (hydrogen atom) | 480 |
| C-C | O=[N+]([O-])c1cc[c]cc1 + ClCC1[CH]N1 | 465 |
| C-H | O=[N+]([O-])c1ccc(C2N[C]2CCl)cc1 + [H] (hydrogen atom) | 426 |
| N-H | O=[N+]([O-])c1ccc(C2[N]C2CCl)cc1 + [H] (hydrogen atom) | 407 |
| C-H | O=[N+]([O-])c1ccc([C]2NC2CCl)cc1 + [H] (hydrogen atom) | 404 |
| C-C | O=[N+]([O-])c1ccc(C2[CH]N2)cc1 + [CH2]Cl | 399 |
| C-H | O=[N+]([O-])c1ccc(C2NC2[CH]Cl)cc1 + [H] (hydrogen atom) | 394 |
| C-Cl | [CH2]C1NC1c1ccc([N+](=O)[O-])cc1 + [Cl] (chlorine atom) | 338 |
| C-N | O=[N+][O-] + ClCC1NC1c1cc[c]cc1 | 310 |

## OC1NC1c1ccc(F)cc1

| bond | radicals formed | bond dissociation enthalpy (kJ/mol) |
| --- | --- | --- |
| C-F | OC1NC1c1cc[c]cc1 + [F] (fluorine atom) | 530 |
| C-H | OC1NC1c1c[c]c(F)cc1 + [H] (hydrogen atom) | 482 |
| C-H | OC1NC1c1[c]cc(F)cc1 + [H] (hydrogen atom) | 473 |
| C-C | OC1[CH]N1 + Fc1cc[c]cc1 | 460 |
| C-O | [OH] (hydroxyl radical) + Fc1ccc(C2[CH]N2)cc1 | 437 |
| C-H | O[C]1NC1c1ccc(F)cc1 + [H] (hydrogen atom) | 436 |
| N-H | OC1[N]C1c1ccc(F)cc1 + [H] (hydrogen atom) | 412 |
| C-H | OC1N[C]1c1ccc(F)cc1 + [H] (hydrogen atom) | 404 |

## OCC1NC1c1ccco1

| bond | radicals formed | bond dissociation enthalpy (kJ/mol) |
| --- | --- | --- |
| C-H | OCC1NC1c1[c]cco1 + [H] (hydrogen atom) | 504 |
| C-H | OCC1NC1c1cc[c]o1 + [H] (hydrogen atom) | 502 |
| C-H | OCC1NC1c1c[c]co1 + [H] (hydrogen atom) | 502 |
| C-C | OCC1[CH]N1 + [c]1ccco1 | 502 |
| O-H | [O]CC1NC1c1ccco1 + [H] (hydrogen atom) | 452 |
| C-H | OC[C]1NC1c1ccco1 + [H] (hydrogen atom) | 447 |
| N-H | OCC1[N]C1c1ccco1 + [H] (hydrogen atom) | 411 |
| C-H | OCC1N[C]1c1ccco1 + [H] (hydrogen atom) | 410 |
| C-C | [CH2]O + [CH]1NC1c1ccco1 | 398 |
| C-O | [OH] (hydroxyl radical) + [CH2]C1NC1c1ccco1 | 393 |
| C-H | O[CH]C1NC1c1ccco1 + [H] (hydrogen atom) | 385 |

## OCCC1NC1C(F)(F)F

| bond | radicals formed | bond dissociation enthalpy (kJ/mol) |
| --- | --- | --- |
| C-F | OCCC1NC1[C](F)F + [F] (fluorine atom) | 528 |
| O-H | [O]CCC1NC1C(F)(F)F + [H] (hydrogen atom) | 445 |
| C-H | OCCC1N[C]1C(F)(F)F + [H] (hydrogen atom) | 443 |
| C-H | OCC[C]1NC1C(F)(F)F + [H] (hydrogen atom) | 438 |
| C-C | OCCC1[CH]N1 + F[C](F)F | 437 |
| C-C | [CH2]CO + FC(F)(F)C1[CH]N1 | 416 |
| C-H | OC[CH]C1NC1C(F)(F)F + [H] (hydrogen atom) | 412 |
| N-H | OCCC1[N]C1C(F)(F)F + [H] (hydrogen atom) | 409 |
| C-O | [OH] (hydroxyl radical) + [CH2]CC1NC1C(F)(F)F | 402 |
| C-H | O[CH]CC1NC1C(F)(F)F + [H] (hydrogen atom) | 388 |
| C-C | [CH2]O + [CH2]C1NC1C(F)(F)F | 361 |

## OCCC1NC1CF

| bond | radicals formed | bond dissociation enthalpy (kJ/mol) |
| --- | --- | --- |
| C-F | [CH2]C1NC1CCO + [F] (fluorine atom) | 454 |
| O-H | [O]CCC1NC1CF + [H] (hydrogen atom) | 446 |
| C-H | OCCC1N[C]1CF + [H] (hydrogen atom) | 435 |
| C-H | OCC[C]1NC1CF + [H] (hydrogen atom) | 434 |
| C-C | [CH2]CO + FCC1[CH]N1 | 409 |
| C-H | OC[CH]C1NC1CF + [H] (hydrogen atom) | 408 |
| C-H | OCCC1NC1[CH]F + [H] (hydrogen atom) | 407 |
| C-C | OCCC1[CH]N1 + [CH2]F | 407 |
| N-H | OCCC1[N]C1CF + [H] (hydrogen atom) | 404 |
| C-O | [OH] (hydroxyl radical) + [CH2]CC1NC1CF | 403 |
| C-H | O[CH]CC1NC1CF + [H] (hydrogen atom) | 388 |
| C-C | [CH2]O + [CH2]C1NC1CF | 357 |

## SC1NC1C1CO1

| bond | radicals formed | bond dissociation enthalpy (kJ/mol) |
| --- | --- | --- |
| C-H | SC1NC1C1[CH]O1 + [H] (hydrogen atom) | 437 |
| C-H | SC1NC1[C]1CO1 + [H] (hydrogen atom) | 432 |
| C-C | SC1[CH]N1 + [CH]1CO1 | 425 |
| C-H | SC1N[C]1C1CO1 + [H] (hydrogen atom) | 423 |
| C-H | S[C]1NC1C1CO1 + [H] (hydrogen atom) | 422 |
| N-H | SC1[N]C1C1CO1 + [H] (hydrogen atom) | 405 |
| S-H | [S]C1NC1C1CO1 + [H] (hydrogen atom) | 351 |
| C-S | [SH] (sulfanyl radical) + [CH]1NC1C1CO1 | 337 |

## SC1NC1c1ccco1

| bond | radicals formed | bond dissociation enthalpy (kJ/mol) |
| --- | --- | --- |
| C-H | SC1NC1c1[c]cco1 + [H] (hydrogen atom) | 506 |
| C-H | SC1NC1c1cc[c]o1 + [H] (hydrogen atom) | 502 |
| C-H | SC1NC1c1c[c]co1 + [H] (hydrogen atom) | 501 |
| C-C | SC1[CH]N1 + [c]1ccco1 | 492 |
| C-H | S[C]1NC1c1ccco1 + [H] (hydrogen atom) | 424 |
| N-H | SC1[N]C1c1ccco1 + [H] (hydrogen atom) | 405 |
| C-H | SC1N[C]1c1ccco1 + [H] (hydrogen atom) | 402 |
| S-H | [S]C1NC1c1ccco1 + [H] (hydrogen atom) | 348 |
| C-S | [SH] (sulfanyl radical) + [CH]1NC1c1ccco1 | 334 |